# Conformers (computed, isolated molecules, atoms numbered as in the SMILES, hydrogens last, from a machine-learned potential, ±0.1 kcal/mol)

## O=C(CO)Cc1ccccc1

{"conformer": "1", "shape": "O1-C2-C3-O4 -2°; C2-C3-O4-H14 1°; O1-C2-C5-C6 -124°; C2-C5-C6-C7 -106°; hydrogen bond O4-H···O1 2.02 Å", "delta_e_kcal_per_mol": 0.00}
{"conformer": "2", "shape": "O1-C2-C3-O4 1°; C2-C3-O4-H14 -1°; O1-C2-C5-C6 2°; C2-C5-C6-C7 90°; hydrogen bond O4-H···O1 2.02 Å", "delta_e_kcal_per_mol": 0.92}
{"conformer": "3", "shape": "O1-C2-C3-O4 -174°; C2-C3-O4-H14 -72°; O1-C2-C5-C6 -110°; C2-C5-C6-C7 -123°", "delta_e_kcal_per_mol": 2.24}
{"conformer": "4", "shape": "O1-C2-C3-O4 -147°; C2-C3-O4-H14 80°; O1-C2-C5-C6 -108°; C2-C5-C6-C7 -100°", "delta_e_kcal_per_mol": 3.51}

## N#CC1=CCC[C@H]1c1cccs1

{"conformer": "1", "shape": "C6-C7-C8-C9 -116°", "delta_e_kcal_per_mol": 0.00}
{"conformer": "2", "shape": "C6-C7-C8-C9 -116°", "delta_e_kcal_per_mol": 0.09}

## C[C@H](Nc1nnco1)B(O)O

{"conformer": "1", "shape": "C1-C2-N3-C4 164°; C2-N3-C4-N5 19°; C1-C2-B9-O10 -5°; C2-B9-O10-H18 -178°; C2-B9-O11-H19 -2°; hydrogen bond O11-H···N5 1.85 Å", "delta_e_kcal_per_mol": 0.00}
{"conformer": "2", "shape": "C1-C2-N3-C4 -63°; C2-N3-C4-N5 -22°; C1-C2-B9-O10 -95°; C2-B9-O10-H18 175°; C2-B9-O11-H19 2°; hydrogen bond O11-H···N5 1.81 Å", "delta_e_kcal_per_mol": 0.01}
{"conformer": "3", "shape": "C1-C2-N3-C4 -81°; C2-N3-C4-N5 13°; C1-C2-B9-O10 -13°; C2-B9-O10-H18 13°; C2-B9-O11-H19 -179°", "delta_e_kcal_per_mol": 4.43}
{"conformer": "4", "shape": "C1-C2-N3-C4 178°; C2-N3-C4-N5 -15°; C1-C2-B9-O10 -79°; C2-B9-O10-H18 178°; C2-B9-O11-H19 179°", "delta_e_kcal_per_mol": 6.62}
{"conformer": "5", "shape": "C1-C2-N3-C4 57°; C2-N3-C4-N5 -152°; C1-C2-B9-O10 103°; C2-B9-O10-H18 -178°; C2-B9-O11-H19 177°", "delta_e_kcal_per_mol": 7.43}

## CN(C)c1ccccc1S[C@H]1CCN[C@H](C=O)C1

{"conformer": "1", "shape": "C1-N2-C4-C5 111°; C8-C9-S10-C11 124°; C9-S10-C11-C12 -177°; N14-C15-C16-O17 -152°; S10 on C11 equatorial; C16 on C15 axial", "delta_e_kcal_per_mol": 0.00}
{"conformer": "2", "shape": "C1-N2-C4-C5 -113°; C8-C9-S10-C11 -81°; C9-S10-C11-C12 174°; N14-C15-C16-O17 15°; S10 on C11 axial; C16 on C15 equatorial", "delta_e_kcal_per_mol": 0.09}
{"conformer": "3", "shape": "C1-N2-C4-C5 19°; C8-C9-S10-C11 -83°; C9-S10-C11-C12 176°; N14-C15-C16-O17 -146°; S10 on C11 axial; C16 on C15 equatorial", "delta_e_kcal_per_mol": 0.53}
{"conformer": "4", "shape": "C1-N2-C4-C5 18°; C8-C9-S10-C11 -120°; C9-S10-C11-C12 52°; N14-C15-C16-O17 -136°; S10 on C11 axial; C16 on C15 equatorial", "delta_e_kcal_per_mol": 1.66}
{"conformer": "5", "shape": "C1-N2-C4-C5 18°; C8-C9-S10-C11 -114°; C9-S10-C11-C12 70°; N14-C15-C16-O17 -137°; S10 on C11 axial; C16 on C15 equatorial", "delta_e_kcal_per_mol": 1.94}

## CN(C)c1ccccc1S[C@H]1CCN[C@@H](C=O)C1

{"conformer": "1", "shape": "C1-N2-C4-C5 113°; C8-C9-S10-C11 129°; C9-S10-C11-C12 -169°; N14-C15-C16-O17 18°; S10 on C11 equatorial; C16 on C15 equatorial", "delta_e_kcal_per_mol": 0.00}
{"conformer": "2", "shape": "C1-N2-C4-C5 111°; C8-C9-S10-C11 118°; C9-S10-C11-C12 178°; N14-C15-C16-O17 -141°; S10 on C11 equatorial; C16 on C15 equatorial", "delta_e_kcal_per_mol": 0.12}
{"conformer": "3", "shape": "C1-N2-C4-C5 -111°; C8-C9-S10-C11 -114°; C9-S10-C11-C12 66°; N14-C15-C16-O17 -140°; S10 on C11 equatorial; C16 on C15 equatorial", "delta_e_kcal_per_mol": 0.37}
{"conformer": "4", "shape": "C1-N2-C4-C5 -112°; C8-C9-S10-C11 -88°; C9-S10-C11-C12 -59°; N14-C15-C16-O17 -15°; S10 on C11 equatorial; C16 on C15 equatorial", "delta_e_kcal_per_mol": 1.05}

## O=C1CCCC[C@H]1Br

{"conformer": "1", "shape": "differs in other angles", "delta_e_kcal_per_mol": 0.00}
{"conformer": "2", "shape": "differs in other angles", "delta_e_kcal_per_mol": 1.70}
{"conformer": "3", "shape": "differs in other angles", "delta_e_kcal_per_mol": 4.22}
{"conformer": "4", "shape": "differs in other angles", "delta_e_kcal_per_mol": 5.72}